Calculated bond strengths of CC(C)c1cccc(C(F)(F)F)c1C(C)(C)C (gas phase, 298.15 K, ±3 kJ/mol)

bond,radicals formed,bond dissociation enthalpy (kJ/mol)
C-C,[CH3] (methyl radical) + C[CH]c1cccc(C(F)(F)F)c1C(C)(C)C,315.8
C-C,C[CH]C (isopropyl radical) + CC(C)(C)c1[c]cccc1C(F)(F)F,357.3
C-C,CC(C)c1ccc[c]c1C(C)(C)C + F[C](F)F,387.6
C-F,CC(C)c1cccc([C](F)F)c1C(C)(C)C + [F] (fluorine atom),490.2
C-C,CC(C)c1[c]c(C(F)(F)F)ccc1 + C[C](C)C (tert-butyl radical),324.3
C-C,C[C](C)c1c(C(C)C)cccc1C(F)(F)F + [CH3] (methyl radical),272.9
C-H,[CH2]C(C)c1cccc(C(F)(F)F)c1C(C)(C)C + [H] (hydrogen atom),422.4
C-H,C[C](C)c1cccc(C(F)(F)F)c1C(C)(C)C + [H] (hydrogen atom),379.1
C-H,CC(C)c1[c]ccc(C(F)(F)F)c1C(C)(C)C + [H] (hydrogen atom),463.2
C-H,CC(C)c1c[c]cc(C(F)(F)F)c1C(C)(C)C + [H] (hydrogen atom),474.5
C-H,CC(C)c1cc[c]c(C(F)(F)F)c1C(C)(C)C + [H] (hydrogen atom),469.5
C-H,[CH2]C(C)(C)c1c(C(C)C)cccc1C(F)(F)F + [H] (hydrogen atom),406.4